**Electron affinities of radicals, calculated (gas phase, 298.15 K, ±0.02 eV)**

radical: anion; electron affinity (eV)
- CSC1=CC=C(SC)[N]1: CSc1ccc(SC)[n-]1; 2.228
- COC(=O)[C]1CC([N+](=O)[O-])C(=O)O1: COC(=O)[C-]1CC([N+](=O)[O-])C(=O)O1; 2.353
- CS(=O)(=O)[CH]OC(=O)CC(F)(F)F: CS(=O)(=O)[CH-]OC(=O)CC(F)(F)F; 2.479
- [CH2]C(=O)c1ccc(C(=O)O)s1: [CH2-]C(=O)c1ccc(C(=O)O)s1; 2.522
- [CH2]S(=O)(=O)COC(=O)CC(F)(F)F: [CH2-]S(=O)(=O)COC(=O)CC(F)(F)F; 2.773
- CS(=O)(=O)COC(=O)[CH]C(F)(F)F: CS(=O)(=O)COC(=O)[CH-]C(F)(F)F; 3.480
- CC(=O)c1ccc(C([O])=O)s1: CC(=O)c1ccc(C(=O)[O-])s1; 4.076